Conformers of COCOC(=O)[C@]1(C(C)C)CCOCCC[C@@H]1[C@@H](O)C(=O)OC, computed (gas phase, atoms numbered as in the SMILES, hydrogens last, ±0.004 eV)

| conformer | shape | relative energy (eV) |
| --- | --- | --- |
| 1 | C1-O2-C3-O4 -71°; O2-C3-O4-C5 -179°; C3-O4-C5-O6 8°; O4-C5-C7-C8 -26°; C5-C7-C8-C9 -62°; hydrogen bond O19-H···O21 2.03 Å | 0.000 |
| 2 | C1-O2-C3-O4 -69°; O2-C3-O4-C5 -95°; C3-O4-C5-O6 5°; O4-C5-C7-C8 -33°; C5-C7-C8-C9 175°; hydrogen bond O19-H···O21 2.02 Å | 0.031 |
| 3 | C1-O2-C3-O4 -180°; O2-C3-O4-C5 -178°; C3-O4-C5-O6 8°; O4-C5-C7-C8 -27°; C5-C7-C8-C9 -62°; hydrogen bond O19-H···O21 2.03 Å | 0.161 |
| 4 | C1-O2-C3-O4 -165°; O2-C3-O4-C5 85°; C3-O4-C5-O6 -4°; O4-C5-C7-C8 156°; C5-C7-C8-C9 68°; hydrogen bond O19-H···O21 2.02 Å | 0.201 |
| 5 | C1-O2-C3-O4 -179°; O2-C3-O4-C5 -173°; C3-O4-C5-O6 -8°; O4-C5-C7-C8 171°; C5-C7-C8-C9 160° | 0.243 |